Conformers of COC(=O)N(C(=O)[C@@H](C(N)=O)C(=O)O)[C@]1(N)OC[C@@H](NC(N)=O)S1, computed (isolated molecules, atoms numbered as in the SMILES, hydrogens last, ±0.4 kJ/mol)

conformer,shape,relative energy (kJ/mol)
1,C1-O2-C3-O4 -2°; O2-C3-N5-C6 -122°; C3-N5-C6-O7 163°; N5-C6-C8-C9 74°; C6-C8-C9-N10 174°; hydrogen bond N10-H···O13 2.03 Å; hydrogen bond O14-H···O7 1.64 Å; hydrogen bond N16-H···O7 2.11 Å,0.0
2,C1-O2-C3-O4 9°; O2-C3-N5-C6 62°; C3-N5-C6-O7 147°; N5-C6-C8-C9 77°; C6-C8-C9-N10 -180°; hydrogen bond N10-H···O13 2.05 Å; hydrogen bond O14-H···O7 1.65 Å; hydrogen bond N16-H···O7 2.16 Å,16.0
3,C1-O2-C3-O4 -10°; O2-C3-N5-C6 -46°; C3-N5-C6-O7 170°; N5-C6-C8-C9 102°; C6-C8-C9-N10 40°; hydrogen bond N16-H···O4 2.19 Å,20.1
4,C1-O2-C3-O4 -1°; O2-C3-N5-C6 174°; C3-N5-C6-O7 -130°; N5-C6-C8-C9 95°; C6-C8-C9-N10 160°; hydrogen bond N10-H···O13 1.96 Å; hydrogen bond N16-H···O7 2.21 Å; hydrogen bond N16-H···O11 2.19 Å; hydrogen bond N20-H···N16 2.28 Å,21.8
5,C1-O2-C3-O4 0°; O2-C3-N5-C6 -1°; C3-N5-C6-O7 -126°; N5-C6-C8-C9 91°; C6-C8-C9-N10 160°; hydrogen bond N10-H···O13 1.95 Å; hydrogen bond N16-H···O11 2.21 Å,23.2